**Bonds broken and formed (computed, isolated molecules, 298.15 K, bond dissociation enthalpies in kJ/mol, ±3 kJ/mol)**

O=C1NC(c2ccccc2)C1c1ccncc1 + C → Cc1ccccc1 + O=C1NCC1c1ccncc1
Broken: C-C in O=C1NC(c2ccccc2)C1c1ccncc1 432, C-H in C 438
Formed: C-C in Cc1ccccc1 431, C-H in O=C1NCC1c1ccncc1 411
ΔH = 870 - 842 = 28 kJ/mol

C=COC(C=O)C=CC#CC + O → CC#CC=CC(O)C=O + C=CO
Broken: C-O in C=COC(C=O)C=CC#CC 170, O-H in O 496
Formed: C-O in CC#CC=CC(O)C=O 308, O-H in C=CO 358
ΔH = 666 - 666 = 0 kJ/mol